## Bonds broken and formed (computed, isolated molecules, 298.15 K, bond dissociation enthalpies in kJ/mol, ±1.8 kJ/mol)

N=CC=CCO + F (hydrogen fluoride) -> N=CF + C=CCO (allyl alcohol): ΔH 40.8 kJ/mol
  broken: C-C in N=CC=CCO 433.3, F-H in F (hydrogen fluoride) 570.3
  formed: C-F in N=CF 497.7, C-H in C=CCO (allyl alcohol) 465.1